## Conformers (calculated, gas phase, atoms numbered as in the SMILES, hydrogens last, ±0.4 kJ/mol)

### C=CCCC(=N)OCNC(C)=O

conformer: shape | relative energy (kJ/mol)
1: C1-C2-C3-C4 -115°; C2-C3-C4-C5 59°; C3-C4-C5-N6 -122°; C4-C5-O7-C8 -177°; C5-O7-C8-N9 66° | 0.0
2: C1-C2-C3-C4 -116°; C2-C3-C4-C5 -178°; C3-C4-C5-N6 -112°; C4-C5-O7-C8 -175°; C5-O7-C8-N9 -69° | 7.3
3: C1-C2-C3-C4 1°; C2-C3-C4-C5 -179°; C3-C4-C5-N6 -110°; C4-C5-O7-C8 -180°; C5-O7-C8-N9 69° | 7.4
4: C1-C2-C3-C4 -1°; C2-C3-C4-C5 -73°; C3-C4-C5-N6 4°; C4-C5-O7-C8 -177°; C5-O7-C8-N9 -69° | 7.8
5: C1-C2-C3-C4 2°; C2-C3-C4-C5 -179°; C3-C4-C5-N6 -107°; C4-C5-O7-C8 -179°; C5-O7-C8-N9 -71° | 15.9

### C=CCCOC(=N)CBr

1: C1-C2-C3-C4 -121°; C2-C3-C4-O5 55°; C3-C4-O5-C6 76°; C4-O5-C6-N7 4°; O5-C6-C8-Br9 -178° | 0.0
2: C1-C2-C3-C4 120°; C2-C3-C4-O5 64°; C3-C4-O5-C6 -178°; C4-O5-C6-N7 0°; O5-C6-C8-Br9 -179° | 0.3
3: C1-C2-C3-C4 -112°; C2-C3-C4-O5 -178°; C3-C4-O5-C6 83°; C4-O5-C6-N7 1°; O5-C6-C8-Br9 -178° | 0.4
4: C1-C2-C3-C4 121°; C2-C3-C4-O5 -65°; C3-C4-O5-C6 177°; C4-O5-C6-N7 0°; O5-C6-C8-Br9 -180° | 0.5
5: C1-C2-C3-C4 -118°; C2-C3-C4-O5 -177°; C3-C4-O5-C6 178°; C4-O5-C6-N7 -1°; O5-C6-C8-Br9 176° | 0.6